Computed conformers (gas phase, atoms numbered as in the SMILES, hydrogens last, from a machine-learned potential, ±0.4 kJ/mol)

**C[C@H]1C[C@H](/C(Cl)=N/O)CCS1**

conformer,shape,energy above the lowest (kJ/mol)
1,C3-C4-C5-Cl6 58°; C5-N7-O8-H19 180°; C1 on C2 equatorial; C5 on C4 axial,0.0
2,C3-C4-C5-Cl6 -63°; C5-N7-O8-H19 -180°; C1 on C2 axial; C5 on C4 equatorial,1.5
3,C3-C4-C5-Cl6 69°; C5-N7-O8-H19 179°; C1 on C2 axial; C5 on C4 equatorial,2.4
4,C3-C4-C5-Cl6 -63°; C5-N7-O8-H19 0°; C1 on C2 axial; C5 on C4 equatorial,7.1
5,C3-C4-C5-Cl6 -68°; C5-N7-O8-H19 180°; C1 on C2 equatorial; C5 on C4 axial,10.8

**C[C@H]1C[C@H](/C(Cl)=N\O)CCS1**

conformer,shape,energy above the lowest (kJ/mol)
1,C3-C4-C5-Cl6 -71°; C5-N7-O8-H19 179°; C1 on C2 axial; C5 on C4 equatorial,0.0
2,C3-C4-C5-Cl6 -104°; C5-N7-O8-H19 178°; C1 on C2 equatorial; C5 on C4 axial,7.1
3,C3-C4-C5-Cl6 -25°; C5-N7-O8-H19 -178°; C1 on C2 equatorial; C5 on C4 axial,7.2
4,C3-C4-C5-Cl6 117°; C5-N7-O8-H19 -180°; C1 on C2 axial; C5 on C4 equatorial,9.1
5,C3-C4-C5-Cl6 -48°; C5-N7-O8-H19 -179°,14.1

**C[C@H]1C[C@@H](/C(Cl)=N/O)CCS1**

conformer,shape,energy above the lowest (kJ/mol)
1,C3-C4-C5-Cl6 62°; C5-N7-O8-H19 -180°; C1 on C2 equatorial; C5 on C4 equatorial,0.0
2,C3-C4-C5-Cl6 63°; C5-N7-O8-H19 0°; C1 on C2 equatorial; C5 on C4 equatorial,5.6
3,C3-C4-C5-Cl6 -118°; C5-N7-O8-H19 0°; C1 on C2 equatorial; C5 on C4 equatorial,13.6
4,C3-C4-C5-Cl6 68°; C5-N7-O8-H19 180°,20.4
5,C3-C4-C5-Cl6 69°; C5-N7-O8-H19 0°,26.7